Molecules in contact, calculated (isolated molecules, best geometry found, against the relaxed molecules far apart, ±0.004 eV)

pair                                             binding energy (eV)  closest contact
CC (ethane) with CS(C)(=O)=O (dimethyl sulfone)  0.094                H···H 2.40 Å
FC(F)/C=C/S with c1ccoc1 (furan)                 0.168                H···O 2.34 Å
C=C(O)CF with FC(F)F (fluoroform)                0.172                O···H 2.34 Å
N[C@@H]1CCC1=O with CBr (bromomethane)           0.187                N···H 2.44 Å
CCCCF with N#Cc1ccccc1 (benzonitrile)            0.194                F···H 2.32 Å
[SiH3]c1ccno1 with CCO (ethanol)                 0.248                N···H 2.03 Å